## Enthalpies of isomers (computed, isolated molecules, 298.15 K)

### C8H9FS (±1.9 kJ/mol)

{"isomer": "CCc1cc(F)cc(S)c1", "delta_h_relative_to_the_lowest_isomer_listed_kj_per_mol": 0.0}
{"isomer": "FCC/C=C/c1cccs1", "delta_h_relative_to_the_lowest_isomer_listed_kj_per_mol": 75.4}

### C9H6F3N3 (±3 kJ/mol)

{"isomer": "Nc1ncnc2cc(C(F)(F)F)ccc12", "delta_h_relative_to_the_lowest_isomer_listed_kj_per_mol": 0.0}
{"isomer": "FC(F)(F)c1ccc(-c2cnn[nH]2)cc1", "delta_h_relative_to_the_lowest_isomer_listed_kj_per_mol": 147.5}
{"isomer": "Cc1nnc(C(F)(F)F)c2cccnc12", "delta_h_relative_to_the_lowest_isomer_listed_kj_per_mol": 152.9}
{"isomer": "[N-]=[N+]=N/C=C\\c1ccc(C(F)(F)F)cc1", "delta_h_relative_to_the_lowest_isomer_listed_kj_per_mol": 267.8}
{"isomer": "C=CC#Cc1cnncc1NC(F)(F)F", "delta_h_relative_to_the_lowest_isomer_listed_kj_per_mol": 366.7}

### C7H11FO (±0.8 kJ/mol)

{"isomer": "C=CCOC/C=C/CF", "delta_h_relative_to_the_lowest_isomer_listed_kj_per_mol": 0.0}
{"isomer": "C=CCOC/C=C\\CF", "delta_h_relative_to_the_lowest_isomer_listed_kj_per_mol": 4.1}

### C7H10F2O (±0.8 kJ/mol)

{"isomer": "OC[C@H]1C[C@@H]1/C=C/C(F)F", "delta_h_relative_to_the_lowest_isomer_listed_kj_per_mol": 0.0}
{"isomer": "OC[C@H]1C[C@H]1/C=C/C(F)F", "delta_h_relative_to_the_lowest_isomer_listed_kj_per_mol": 1.2}
{"isomer": "OC[C@H]1C[C@@H]1/C=C\\C(F)F", "delta_h_relative_to_the_lowest_isomer_listed_kj_per_mol": 5.8}
{"isomer": "OC[C@H]1C[C@H]1/C=C\\C(F)F", "delta_h_relative_to_the_lowest_isomer_listed_kj_per_mol": 9.6}

### C13H19BrN2S (±1.1 kJ/mol)

{"isomer": "CS[C@]1(C)C[C@H](Br)CC[C@H]1Cc1cnccn1", "delta_h_relative_to_the_lowest_isomer_listed_kj_per_mol": 0.0}
{"isomer": "CS[C@]1(C)C[C@@H](Br)CC[C@@H]1Cc1cnccn1", "delta_h_relative_to_the_lowest_isomer_listed_kj_per_mol": 1.6}
{"isomer": "CS[C@]1(C)C[C@@H](Br)CC[C@H]1Cc1cnccn1", "delta_h_relative_to_the_lowest_isomer_listed_kj_per_mol": 8.2}
{"isomer": "CS[C@]1(C)C[C@H](Br)CC[C@@H]1Cc1cnccn1", "delta_h_relative_to_the_lowest_isomer_listed_kj_per_mol": 20.2}

### C10H12N2 (±0.9 kJ/mol)

{"isomer": "C(=N\\[C@H]1CCN1)/c1ccccc1", "delta_h_relative_to_the_lowest_isomer_listed_kj_per_mol": 0.0}
{"isomer": "C(=N/[C@H]1CCN1)/c1ccccc1", "delta_h_relative_to_the_lowest_isomer_listed_kj_per_mol": 27.2}

### C15H25NO2SSi (±1.3 kJ/mol)

{"isomer": "C#C[C@H]1SCC[C@H]([Si](C)(C)C)[C@H]1/C(COC1CC1)=N/O", "delta_h_relative_to_the_lowest_isomer_listed_kj_per_mol": 0.0}
{"isomer": "C#C[C@H]1SCC[C@@H]([Si](C)(C)C)[C@H]1/C(COC1CC1)=N/O", "delta_h_relative_to_the_lowest_isomer_listed_kj_per_mol": 8.6}
{"isomer": "C#C[C@H]1SCC[C@H]([Si](C)(C)C)[C@H]1/C(COC1CC1)=N\\O", "delta_h_relative_to_the_lowest_isomer_listed_kj_per_mol": 12.1}
{"isomer": "C#C[C@H]1SCC[C@H]([Si](C)(C)C)[C@@H]1/C(COC1CC1)=N\\O", "delta_h_relative_to_the_lowest_isomer_listed_kj_per_mol": 12.2}

### C9H11NO2 (±2 kJ/mol)

{"isomer": "C=C[C@H](CC(C)=O)O/C=C\\C#N", "delta_h_relative_to_the_lowest_isomer_listed_kj_per_mol": 0.0}
{"isomer": "C=C[C@H](C#CC)O/C=C/C(N)=O", "delta_h_relative_to_the_lowest_isomer_listed_kj_per_mol": 88.8}
{"isomer": "C#C/C=C\\O[C@H](C=C)NC(C)=O", "delta_h_relative_to_the_lowest_isomer_listed_kj_per_mol": 92.2}